# Isomers, calculated (isolated molecules, 298.15 K)

## C9H11NO2S (±0.2 kcal/mol)

isomer	enthalpy above the lowest of these (kcal/mol)
CS(=O)(=O)[C@@H]1C=C[C@H](CC#N)C=C1	0.0
CS(=O)(=O)[C@@H]1C=C[C@@H](CC#N)C=C1	1.2

## C9H7F3S (±0.2 kcal/mol)

isomer	enthalpy above the lowest of these (kcal/mol)
FC(F)(F)c1ccc(/C=C\S)cc1	0.7
FC(F)(F)c1ccc(/C=C/S)cc1	0.0

## C10H8N2O3 (±0.7 kcal/mol)

isomer	enthalpy above the lowest of these (kcal/mol)
O=c1cc(Oc2ccccc2)[nH]c(=O)[nH]1	16.2
COc1ccc2nccnc2c1C(=O)O	40.2
NC(=O)c1ccc2c(C(=O)O)c[nH]c2c1	0.0
O=C(O)N(c1ccncc1)c1ccco1	44.2
O=[N+]([O-])c1cc(Cc2ccccc2)on1	137.7
Nc1ccc2cc(O)c(C(=O)O)cc2n1	3.7
N#Cc1cccc(C(=O)OCC(N)=O)c1	24.4
CC(=O)c1ccc2c([N+](=O)[O-])c[nH]c2c1	91.6
N#Cc1ccc(/C=C/[C@H](O)[N+](=O)[O-])cc1	113.8
N#CCC(=O)O/N=C/Oc1ccccc1	88.3
N#Cc1cccc(NC(=O)CC(=O)O)c1	16.8
CC(=O)c1ccc2nc(C(=O)O)[nH]c2c1	10.9